Reaction energies, computed (isolated molecules, 298.15 K, ±5 kJ/mol):

reaction	type	heat of reaction (kJ/mol)	ΔG (kJ/mol)
CC(=O)NC1(N)CCc2nc[nH]c21 + O=C(O)NC1CCCSCS1 ⇌ CC(=O)NC1(NC(=O)NC2CCCSCS2)CCc2nc[nH]c21 + O	reverse of the hydrolysis of the C(=O)-N bond	-28	-14
CC(=O)NC1(NC(=O)NC2CCCSCS2)CCc2nc(Cl)[nH]c21 + Cl ⇌ CC(=O)NC1(NC(=O)NC2CCCSCS2)CCc2nc[nH]c21 + ClCl	reverse of the chlorination of the aromatic ring	103	102